Computed positions (Å), a relaxed molecule. Atoms in the order of the SMILES, hydrogens last

atom x y z
O1 -2.336 1.828 -0.857
C2 -1.537 1.726 -1.751
C3 -0.173 1.090 -1.623
O4 0.148 0.652 -0.339
C5 -0.536 -0.545 0.037
C6 -0.092 -0.940 1.427
C7 1.401 -1.209 1.529
O8 2.181 -0.029 1.478
H9 -1.760 2.109 -2.766
H10 0.565 1.839 -1.918
H11 -0.115 0.276 -2.360
H12 -0.280 -1.333 -0.683
H13 -1.613 -0.376 0.006
H14 -0.369 -0.160 2.136
H15 -0.637 -1.847 1.701
H16 1.630 -1.682 2.483
H17 1.701 -1.905 0.736
H18 1.821 0.506 0.764

Bonds of each atom but hydrogen, with their lengths:
O1: C2 1.203
C2: O1 1.203, C3 1.510, H9 1.108
C3: C2 1.510, O4 1.394, H10 1.092, H11 1.100
O4: C3 1.394, C5 1.429
C5: O4 1.429, C6 1.512, H12 1.098, H13 1.091
C6: C5 1.512, C7 1.520, H14 1.090, H15 1.093
C7: C6 1.520, O8 1.415, H16 1.089, H17 1.097
O8: C7 1.415, H18 0.962

Double bond: O1=C2

SMILES: O=CCOCCCO